Geometry and vibrations of C[C@@H]([C@@H]1CCNC[C@@H]2CCCC[C@@H]2C1)[C@H]1CN[C@H]1CN, C17H33N3, computed (isolated molecules, Å, at the energy minimum)

53
C[C@@H]([C@@H]1CCNC[C@@H]2CCCC[C@@H]2C1)[C@H]1CN[C@H]1CN
C -0.545 2.840 -0.004
C 0.408 1.863 0.686
C -0.150 0.424 0.619
C 0.636 -0.502 1.550
C 0.083 -1.910 1.754
N 0.041 -2.699 0.522
C -1.297 -3.003 0.028
C -2.152 -1.769 -0.258
C -3.529 -2.209 -0.776
C -3.480 -2.759 -2.199
C -2.841 -1.755 -3.152
C -1.475 -1.306 -2.646
C -1.555 -0.738 -1.230
C -0.217 -0.114 -0.825
C 1.809 1.999 0.097
C 2.411 3.395 -0.155
N 3.763 2.918 0.271
C 3.111 1.718 0.895
C 3.065 1.929 2.394
N 4.439 1.939 2.886
H -0.592 2.665 -1.080
H -0.227 3.872 0.145
H -1.554 2.740 0.396
H 0.449 2.145 1.743
H -1.174 0.493 1.008
H 0.698 -0.032 2.536
H 1.659 -0.596 1.175
H 0.728 -2.414 2.477
H -0.910 -1.857 2.216
H 0.535 -3.568 0.660
H -1.178 -3.599 -0.878
H -1.867 -3.619 0.742
H -2.320 -1.266 0.697
H -4.198 -1.344 -0.757
H -3.956 -2.953 -0.099
H -4.489 -3.008 -2.532
H -2.910 -3.691 -2.221
H -3.492 -0.880 -3.238
H -2.756 -2.184 -4.152
H -0.776 -2.148 -2.657
H -1.057 -0.549 -3.314
H -2.287 0.082 -1.255
H -0.042 0.702 -1.530
H 0.581 -0.839 -0.980
H 1.864 1.437 -0.838
H 2.355 3.796 -1.165
H 2.052 4.151 0.544
H 4.279 2.624 -0.550
H 3.623 0.779 0.684
H 2.526 1.111 2.869
H 2.519 2.858 2.607
H 4.931 2.688 2.413
H 4.461 2.145 3.875

Harmonic vibrations (cm^-1): 30, 52, 58, 89, 107, 132, 144, 151, 163, 174, 187, 204, 230, 245, 261, 284, 290, 318, 322, 335, 357, 364, 409, 420, 436, 448, 463, 494, 509, 547, 564, 587, 622, 701, 715, 772, 819, 826, 836, 859, 863, 870, 876, 889, 904, 912, 923, 929, 942, 950, 970, 984, 993, 1008, 1024, 1033, 1042, 1047, 1063, 1066, 1076, 1087, 1096, 1104, 1111, 1121, 1133, 1154, 1158, 1172, 1184, 1187, 1204, 1213, 1220, 1233, 1252, 1260, 1268, 1282, 1287, 1293, 1299, 1306, 1309, 1313, 1316, 1327, 1335, 1351, 1362, 1366, 1369, 1371, 1378, 1383, 1387, 1389, 1399, 1406, 1410, 1413, 1418, 1426, 1427, 1447, 1478, 1484, 1488, 1490, 1493, 1495, 1504, 1505, 1507, 1513, 1514, 1516, 1519, 1648, 2924, 2961, 2973, 2989, 2992, 3010, 3013, 3014, 3017, 3017, 3028, 3030, 3035, 3039, 3046, 3050, 3055, 3060, 3063, 3066, 3070, 3072, 3074, 3082, 3095, 3097, 3104, 3106, 3112, 3493, 3515, 3560, 3584
Zero-point energy: 310.7 kcal/mol
Entropy at 298.15 K (vibrations below 60 cm^-1 counted as 60): 595.1 J/(mol K)
Rotational constants (GHz): 0.677, 0.170, 0.151